# Heats of reaction, computed (gas phase, 298.15 K, ±3 to 5 kJ/mol)

reaction: type | heat of reaction (kJ/mol)
- C#Cc1ccccc1NC(C)=O + chlorine, ClCl ⇌ C#Cc1ccccc1NC(=O)CCl + hydrogen chloride, Cl: chlorination of a saturated carbon | -111
- C#Cc1ccccc1NC(C)=O + nitric acid, O[N+](=O)[O-] ⇌ C#Cc1cc([N+](=O)[O-])ccc1NC(C)=O + water, O: nitration of the aromatic ring with nitric acid | -127
- C#Cc1ccccc1NC(C)=O + methane, C ⇌ acetylene, C#C + CC(=O)Nc1ccccc1C: exchange of groups with methane | 44
- C#Cc1ccccc1NC(C)=O + nitric acid, O[N+](=O)[O-] ⇌ C#Cc1cccc([N+](=O)[O-])c1NC(C)=O + water, O: nitration of the aromatic ring with nitric acid | -97
- CP(C)C(C=O)CCF + water, O ⇌ CP(C)C(CCF)C(O)O: hydration of the carbonyl group | -17
- CP(C)C(C=O)CCF + methane, C ⇌ CC(C=O)P(C)C + CCF: exchange of groups with methane | 12
- CP(C)C(C=O)CCF + chlorine, ClCl ⇌ CP(CCl)C(C=O)CCF + hydrogen chloride, Cl: chlorination of a saturated carbon | -107
- CP(C)C(C=O)CCF + hydroxylamine, NO ⇌ CP(C)C(C=NO)CCF + water, O: oxime formation | -49
- CC(C)COc1cccc(C2CC2)c1 + chlorine, ClCl ⇌ CC(C)COc1cccc(C2(Cl)CC2)c1 + hydrogen chloride, Cl: chlorination of a saturated carbon | -119
- CC(C)COc1cccc(C2CC2)c1 + methane, C ⇌ propane, CCC + CCOc1cccc(C2CC2)c1: exchange of groups with methane | 19
- CC(C)COc1cccc(C2CC2)c1 + nitric acid, O[N+](=O)[O-] ⇌ CC(C)COc1cccc(C2CC2)c1[N+](=O)[O-] + water, O: nitration of the aromatic ring with nitric acid | -108
- CC(C)COc1cccc(C2CC2)c1 + chlorine, ClCl ⇌ CC(C)COc1cc(Cl)cc(C2CC2)c1 + hydrogen chloride, Cl: chlorination of the aromatic ring | -124
- C#Cc1cccc(NCC(C)=O)c1 + chlorine, ClCl ⇌ C#Cc1ccc(Cl)c(NCC(C)=O)c1 + hydrogen chloride, Cl: chlorination of the aromatic ring | -126
- C#Cc1cccc(NCC(C)=O)c1 + methylamine, CN ⇌ C#Cc1cccc(NCC(C)=NC)c1 + water, O: imine formation with methylamine | -6
- C#Cc1cccc(NCC(C)=O)c1 + nitric acid, O[N+](=O)[O-] ⇌ C#Cc1cccc(NCC(C)=O)c1[N+](=O)[O-] + water, O: nitration of the aromatic ring with nitric acid | -105
- C#Cc1cccc(NCC(C)=O)c1 + hydrogen, [H][H] ⇌ C#Cc1cccc(NCC(C)O)c1: hydrogenation of the C=O bond | -59
- CC(C)c1cnccc1S(C)(=O)=O + chlorine, ClCl ⇌ CC(CCl)c1cnccc1S(C)(=O)=O + hydrogen chloride, Cl: chlorination of a saturated carbon | -123
- CC(C)c1cnccc1S(C)(=O)=O + chlorine, ClCl ⇌ CC(C)c1cnccc1S(=O)(=O)CCl + hydrogen chloride, Cl: chlorination of a saturated carbon | -95
- CC(C)c1cnccc1S(C)(=O)=O + nitric acid, O[N+](=O)[O-] ⇌ CC(C)c1c(S(C)(=O)=O)ccnc1[N+](=O)[O-] + water, O: nitration of the aromatic ring with nitric acid | -97
- CC(C)c1cnccc1S(C)(=O)=O + nitric acid, O[N+](=O)[O-] ⇌ CC(C)c1cncc([N+](=O)[O-])c1S(C)(=O)=O + water, O: nitration of the aromatic ring with nitric acid | -82
- COC1(P(C)C)Cc2ncnnc2CC1(NO)N(C)CC(O)CO + methane, C ⇌ ethanol, CCO + COC1(P(C)C)Cc2ncnnc2CC1(NO)N(C)CCO: exchange of groups with methane | 49
- COC1(P(C)C)Cc2ncnnc2CC1(NO)N(C)CC(O)CO ⇌ COC1(P(C)C)Cc2ncnnc2CC1(NO)N(C)CC=CO + water, O: loss of water | 58
- COC1(P(C)C)Cc2ncnnc2CC1(NO)N(C)CC(O)CO ⇌ COC1(P(C)C)Cc2ncnnc2CC1(NO)N(C)C=CCO + water, O: loss of water | 46
- COC1(P(C)C)Cc2ncnnc2CC1(NO)N(C)CC(O)CO + chlorine, ClCl ⇌ COC1(P(C)C)Cc2nc(Cl)nnc2CC1(NO)N(C)CC(O)CO + hydrogen chloride, Cl: chlorination of the aromatic ring | -109